Computed geometry and vibrations (isolated molecules, Å, at the energy minimum)

COC/C=C(\O)CN(C)C, C7H15NO2:

Frequencies (harmonic, cm-1): 33, 52, 92, 96, 144, 166, 222, 251, 266, 275, 332, 376, 393, 403, 454, 500, 592, 661, 679, 810, 881, 891, 941, 1001, 1028, 1057, 1072, 1096, 1124, 1146, 1179, 1185, 1196, 1215, 1229, 1298, 1310, 1317, 1360, 1377, 1402, 1420, 1446, 1471, 1474, 1490, 1492, 1494, 1503, 1508, 1508, 1518, 1521, 1768, 2963, 2967, 2984, 2997, 3031, 3054, 3060, 3083, 3086, 3098, 3129, 3132, 3135, 3183, 3645
Zero-point energy: 139.0 kcal/mol
Entropy at 298.15 K (vibrations below 60 cm^-1 counted as 60): 450.4 J/(mol K)
Rotational constants (GHz): 2.751, 0.617, 0.571

25
C7H15NO2
C 1.4428 -1.0520 0.0016
H -3.2671 -0.3999 1.8681
H -1.1767 0.7136 -0.9457
H 2.2873 0.9854 -2.5457
C -2.6854 0.5195 2.0243
H 2.0243 -0.2645 -3.7849
H -2.6693 1.5046 -0.4215
H 1.0779 -2.0688 -0.0569
C 0.6815 -0.1570 0.6351
H -1.0035 -1.4428 0.9589
C 2.7564 -0.7374 -0.6384
O 1.0463 1.1483 0.7592
C 1.9437 -0.0380 -2.7254
H -2.3266 0.5327 3.0516
N -1.5608 0.6155 1.1094
C -0.6191 -0.4786 1.3163
O 2.7486 -0.9697 -2.0406
H 3.0325 0.3004 -0.4323
C -2.0271 0.6393 -0.2700
H 0.8960 -0.1102 -2.4202
H -3.3467 1.3714 1.8771
H -2.5934 -0.2677 -0.5239
H -0.4442 -0.5606 2.3915
H 3.5385 -1.3870 -0.2485
H 0.2440 1.6035 1.0610

COC/C=C(/O)COC, C6H12O3:

Frequencies (harmonic, cm-1): 40, 67, 100, 127, 149, 183, 210, 257, 309, 360, 416, 449, 463, 566, 607, 661, 831, 838, 932, 944, 974, 1041, 1102, 1132, 1138, 1185, 1190, 1221, 1224, 1253, 1277, 1311, 1330, 1373, 1395, 1432, 1475, 1477, 1488, 1498, 1503, 1510, 1517, 1520, 1746, 2997, 3012, 3015, 3054, 3058, 3076, 3080, 3109, 3140, 3148, 3185, 3742
Zero-point energy: 113.6 kcal/mol
Entropy at 298.15 K (vibrations below 60 cm^-1 counted as 60): 424.7 J/(mol K)
Rotational constants (GHz): 2.882, 0.876, 0.803

21
C6H12O3
C 0.0469 -1.2809 0.2273
H -0.9441 1.0105 2.5898
H -0.2693 -2.2995 0.4075
H -2.6081 0.2532 0.7233
C -0.9816 2.0080 2.1449
O -2.1667 -0.5962 0.5956
H 2.0589 -1.9249 -0.0652
O 1.6451 -0.4391 -1.4355
H -0.9036 1.3563 -1.0352
H -1.6777 2.6269 2.7026
C 1.2885 -1.3452 -2.4560
H 1.9053 -2.2486 -2.4081
H 0.2367 -1.6338 -2.3849
H 1.9244 -0.2741 0.5365
O -1.4471 1.9600 0.8067
C -0.8711 -0.3136 0.2949
C -0.6221 1.1410 -0.0052
H 0.4326 1.3922 0.1188
C 1.4765 -1.0012 -0.1407
H 0.0147 2.4538 2.1869
H 1.4619 -0.8448 -3.4042

COC/C=C(\O)COC, C6H12O3:

Frequencies (harmonic, cm-1): 52, 91, 101, 119, 152, 167, 216, 250, 279, 372, 398, 462, 539, 548, 719, 744, 787, 849, 923, 970, 1015, 1044, 1076, 1129, 1155, 1179, 1186, 1190, 1223, 1236, 1311, 1319, 1336, 1382, 1397, 1453, 1477, 1483, 1496, 1497, 1500, 1505, 1519, 1520, 1740, 3005, 3009, 3014, 3022, 3069, 3076, 3081, 3083, 3142, 3148, 3209, 3615
Zero-point energy: 113.8 kcal/mol
Entropy at 298.15 K (vibrations below 60 cm^-1 counted as 60): 421.9 J/(mol K)
Rotational constants (GHz): 3.432, 0.826, 0.762

21
C6H12O3
O 0.2809 1.5010 1.0004
H 0.1906 0.9612 1.8031
O 0.1007 0.6611 -2.4958
H -1.4688 0.3007 -3.7138
H -1.9189 0.5504 -2.0128
O 0.1082 -0.7876 2.4388
H 1.9554 -0.9335 1.4950
C 1.4372 -1.2778 2.3923
H 1.4392 -2.3703 2.4085
C 0.4906 1.3577 -1.3408
H 0.0605 2.3656 -1.3217
H -1.7025 -1.0166 1.6074
H 1.9457 -0.9026 3.2750
H 1.5749 1.4660 -1.3799
C -1.2579 0.8778 -2.8183
C 0.1146 0.6676 -0.0598
H -0.3592 -1.1738 -0.8814
H -1.4421 1.9366 -3.0206
C -0.6723 -1.2472 1.3336
C -0.2939 -0.6016 0.0320
H -0.5831 -2.3347 1.2588